**Enthalpies of isomers (calculated, isolated molecules, 298.15 K)**

C9H9BrO (±0.2 kcal/mol)

| isomer | relative enthalpy (kcal/mol) |
| --- | --- |
| Br[C@H](c1ccccc1)[C@H]1CO1 | 0.4 |
| Br[C@H](c1ccccc1)[C@@H]1CO1 | 0.0 |

C9H7N3S (±0.2 kcal/mol)

| isomer | relative enthalpy (kcal/mol) |
| --- | --- |
| C(=N/c1ncsn1)/c1ccccc1 | 5.7 |
| C(=N\c1ncsn1)/c1ccccc1 | 0.0 |

C6H12N2O5S (±0.6 kcal/mol)

| isomer | relative enthalpy (kcal/mol) |
| --- | --- |
| CO[C@H]([N+](=O)[O-])S(=O)(=O)[C@@H]1CCCN1 | 100.7 |
| CS(=O)(=O)[C@]1(O)CC[C@H](N)[C@H]1[N+](=O)[O-] | 71.2 |
| CC(=O)N[C@H](N)C(=O)OCS(C)(=O)=O | 0.0 |

C6H8O2 (±0.18 kcal/mol)

| isomer | relative enthalpy (kcal/mol) |
| --- | --- |
| CC#C/C=C/COO | 0.2 |
| CC#C/C=C\COO | 0.0 |